# Proton affinities (computed, gas phase, 298.15 K, ±0.7 kcal/mol)

## c1cc(CCC23CCCC2CCCCN3)c2sncc2c1

| ion formed | atom | proton affinity (kcal/mol) |
| --- | --- | --- |
| c1cc(CCC23CCCC2CCCC[NH2+]3)c2sncc2c1 | N | 239.5 |
| c1cc(CCC23CCCC2CCCCN3)c2s[nH+]cc2c1 | N | 223.4 |

## c1cc(CCCC2CCC2CNc2cncc3c2NCC3)c[nH]1

| ion formed | atom | proton affinity (kcal/mol) |
| --- | --- | --- |
| c1cc(CCCC2CCC2CNc2c[nH+]cc3c2NCC3)c[nH]1 | N | 250.6 |
| c1cc(CCCC2CCC2C[NH2+]c2cncc3c2NCC3)c[nH]1 | N | 231.2 |
| c1cc(CCCC2CCC2CNc2cncc3c2[NH2+]CC3)c[nH]1 | N | 230.6 |

## c1cc(CCCC2CCCCCC2)[nH]n1

| ion formed | atom | proton affinity (kcal/mol) |
| --- | --- | --- |
| c1cc(CCCC2CCCCCC2)[nH][nH+]1 | N | 223.0 |